## Computed heats of reaction (isolated molecules, 298.15 K, from a machine-learned potential, ±0.8 kcal/mol)

reaction: heat of reaction (kcal/mol)
C#Cc1cccc(C(=O)NCC(=O)O)c1 + methylamine (CN) = C#Cc1cccc(C(=O)NCC(=O)NC)c1 + water (O): -8.0
C#Cc1cccc(C(=O)NCC(=O)O)c1 + chlorine (ClCl) = C#Cc1cccc(C(=O)NCC(=O)O)c1Cl + hydrogen chloride (Cl): -25.3
C#Cc1cccc(C(=O)NCC(=O)O)c1 + methane (C) = acetylene (C#C) + Cc1cccc(C(=O)NCC(=O)O)c1: 7.6
C#Cc1cccc(C(=O)NCC(=O)O)c1 + methanol (CO) = C#Cc1cccc(C(=O)NCC(=O)OC)c1 + water (O): -5.3
N#CC1CCC(N)C(C2CC2)C1 + water (O) = NC(=O)C1CCC(N)C(C2CC2)C1: -16.5
N#CC1CCC(N)C(C2CC2)C1 + methane (C) = hydrogen cyanide (C#N) + CC1CCC(N)C(C2CC2)C1: 10.4
N#CC1CCC(N)C(C2CC2)C1 + chlorine (ClCl) = N#CC1CCC(N)C(C2CC2Cl)C1 + hydrogen chloride (Cl): -27.7
N#CC1CCC(N)C(C2CC2)C1 + hydrogen ([H][H]) = CC(C)C1CC(C#N)CCC1N: -34.9